## Calculated electron affinities of radicals (gas phase, 298.15 K, ±2 kJ/mol)

radical: anion, electron affinity (kJ/mol)
- CC(C)C1[N]CCCN1: CC(C)C1[N-]CCCN1, 104
- COC(=O)C[C](O)C#N: COC(=O)C[C-](O)C#N, 126
- N[C](CO)C(=O)OCS: N[C-](CO)C(=O)OCS, 156
- [NH]C(CO)C(=O)OCS: [NH-]C(CO)C(=O)OCS, 171
- O=C([CH]O)OC[N+](=O)[O-]: O=C([CH-]O)OC[N+](=O)[O-], 182
- [CH2]C(=O)OCC(C)CS: [CH2-]C(=O)OCC(C)CS, 192
- C=C(C)[CH]S(N)(=O)=O: C=C(C)[CH-]S(N)(=O)=O, 199
- CC(=O)OCC(C)C[S]: CC(=O)OCC(C)C[S-], 215
- NCC=NC(=O)[CH]CF: NCC=NC(=O)[CH-]CF, 240
- NC(C[O])C(=O)OCS: NC(C[O-])C(=O)OCS, 240
- O=Cc1cocc1[S]: O=Cc1cocc1[S-], 254
- NC(CO)C(=O)OC[S]: NC(CO)C(=O)OC[S-], 256
- COC(=O)[CH]C(O)C#N: COC(=O)[CH-]C(O)C#N, 256
- [S]c1ncccn1: [S-]c1ncccn1, 266
- [NH]c1ccc(C=O)cn1: [NH-]c1ccc(C=O)cn1, 271
- [O]CC(=O)OC[N+](=O)[O-]: O=C(C[O-])OC[N+](=O)[O-], 292
- COC(=O)CC([O])C#N: COC(=O)CC([O-])C#N, 300
- C=C(C)CS([NH])(=O)=O: C=C(C)CS([NH-])(=O)=O, 316
- [C]#CC(C=C)OCC=C: [C-]#CC(C=C)OCC=C, 322